# Computed geometry and vibrations (isolated molecules, Å, at the energy minimum)

## FC(F)(F)O[C@H]1CC[C@H](Nc2cccnc2)O1, C10H11F3N2O2

28
FC(F)(F)O[C@H]1CC[C@H](Nc2cccnc2)O1
C 0.8129 0.3410 0.2548
H 0.4061 3.6277 0.6898
O -0.5573 0.5194 0.6599
F -2.9282 2.5648 2.6045
H 1.7191 -1.3189 -3.2756
C 1.0890 -1.9336 -2.6402
H 0.0548 2.7649 -0.8235
F -1.6180 2.2130 4.2791
H -1.0993 -4.1715 -0.5201
H 1.8466 1.7949 1.4533
F -2.1929 0.5891 2.9875
C 0.0884 -3.9503 -2.2906
N 0.8571 -0.0699 -1.1203
C 0.5724 -1.3935 -1.4564
C -0.2393 -2.2097 -0.6716
H 2.2805 1.8747 -0.2568
H 1.2182 -0.4319 0.9114
C -1.8564 1.8775 3.0226
H -0.0819 -4.9568 -2.6470
C 0.2800 2.6505 0.2352
H -0.6908 -1.8337 0.2347
O -0.7620 2.1600 2.3007
N 0.8610 -3.1730 -3.0575
H 1.6230 0.3231 -1.6414
C -0.8327 1.8621 0.8894
C -0.4748 -3.5095 -1.1024
H -1.8378 2.0830 0.5407
C 1.4624 1.7064 0.4397

Vibrational wavenumbers, cm⁻¹: 16, 27, 42, 62, 80, 101, 145, 185, 238, 266, 331, 361, 363, 413, 419, 444, 509, 525, 570, 597, 627, 635, 660, 686, 721, 725, 779, 814, 850, 868, 884, 915, 929, 944, 951, 982, 994, 1008, 1034, 1037, 1066, 1080, 1118, 1136, 1148, 1199, 1203, 1219, 1248, 1261, 1277, 1307, 1320, 1327, 1340, 1357, 1366, 1385, 1402, 1420, 1445, 1486, 1502, 1518, 1534, 1631, 1642, 3047, 3085, 3088, 3130, 3135, 3137, 3159, 3183, 3202, 3215, 3610
Zero-point energy: 560.2 kJ/mol
Entropy at 298.15 K (vibrations below 60 cm^-1 counted as 60): 511.5 J/(mol K)
Rotational constants (GHz): 1.070, 0.214, 0.189

## FC(F)(F)O[C@H]1CC[C@@H](Nc2cccnc2)O1, C10H11F3N2O2

28
FC(F)(F)O[C@H]1CC[C@@H](Nc2cccnc2)O1
F -0.9904 0.1931 -3.8696
H -0.9226 0.1705 2.1424
C 0.6815 -1.0446 0.4922
C -0.5154 1.1509 1.9462
H 0.2247 -3.7611 -0.4027
C 1.5429 -2.0331 -0.3016
H 0.6430 -1.2774 1.5544
H -1.8197 2.1596 3.3237
C -0.6477 -1.9789 -1.1534
H -0.9234 4.4092 2.7700
C -1.2487 -0.2059 -2.6327
C 0.5020 1.3369 1.0157
N 0.4279 3.7200 1.3766
C -0.5352 3.5245 2.2845
H 1.7150 2.8246 0.0477
H 2.2084 -2.5899 0.3513
H -1.6195 -2.4369 -1.3066
C 0.5285 -2.9195 -1.0225
C 0.9266 2.6488 0.7720
O -0.3479 -1.1471 -2.3032
H 1.4103 0.5225 -0.6017
F -2.5042 -0.6597 -2.5922
C -1.0286 2.2674 2.5959
N 1.1389 0.2889 0.3409
O -0.6825 -1.2497 0.0184
H 0.8740 -3.2886 -1.9835
H 2.1535 -1.4895 -1.0203
F -1.1914 0.8649 -1.8418

Vibrational wavenumbers, cm⁻¹: 17, 23, 41, 75, 85, 118, 165, 204, 231, 312, 325, 351, 363, 415, 440, 491, 509, 532, 587, 598, 611, 637, 647, 677, 706, 720, 780, 808, 842, 855, 870, 909, 917, 940, 964, 970, 989, 1016, 1035, 1039, 1069, 1097, 1119, 1142, 1173, 1200, 1216, 1236, 1242, 1260, 1270, 1285, 1312, 1325, 1349, 1364, 1370, 1385, 1404, 1408, 1456, 1488, 1509, 1518, 1539, 1630, 1641, 3082, 3085, 3096, 3140, 3145, 3146, 3153, 3183, 3201, 3215, 3582
Zero-point energy: 561.3 kJ/mol
Entropy at 298.15 K (vibrations below 60 cm^-1 counted as 60): 503.2 J/(mol K)
Rotational constants (GHz): 0.737, 0.328, 0.269

## FC(F)(F)O[C@H]1CC[C@H]1SCCOc1cccc2ocnc12, C14H14F3NO3S

36
FC(F)(F)O[C@H]1CC[C@H]1SCCOc1cccc2ocnc12
H -1.6235 -1.8859 2.4198
H -1.5241 -0.4034 -1.4815
H 0.2002 -1.6542 -3.6762
N 0.1962 -0.3671 2.8843
F 3.8200 -1.1843 -0.7671
C -1.8440 1.6257 0.4489
C 2.7952 -0.3509 -0.7600
H -0.0760 1.3315 -2.9963
C -0.5867 -2.3977 0.6168
C 0.5999 -0.1089 -1.5144
C 0.2882 1.7631 2.1116
C -0.3963 -0.8280 -3.2941
C -0.0163 2.9159 1.4157
O 1.3066 1.5840 3.0074
F 3.1642 0.7775 -1.3810
H -2.6960 1.5755 -0.2144
H 1.4220 0.5139 -3.4986
O 1.7536 -0.9488 -1.3377
H 0.2694 -1.7502 0.7980
C -1.5042 0.4682 1.1501
C 0.4846 0.3992 -2.9622
S -0.7658 -2.6571 -1.1618
H -2.6632 -2.5600 1.1408
H 0.5426 0.6100 -0.7003
H -1.2667 -0.6785 -3.9262
C -1.1228 2.8140 0.5790
O -2.2682 -0.6197 0.9099
H -1.4354 3.6756 0.0068
C -0.4099 0.5585 2.0223
F 2.5499 -0.0109 0.5176
H 1.8842 -0.0616 4.1235
C -1.8202 -1.9065 1.3488
C 1.1667 0.2938 3.4053
H 0.5554 3.8239 1.5218
C -0.6503 -0.9794 -1.7788
H -0.3289 -3.3773 1.0221

Vibrational wavenumbers, cm⁻¹: 30, 32, 41, 46, 59, 88, 89, 120, 136, 154, 186, 203, 216, 243, 280, 288, 318, 334, 378, 427, 456, 461, 474, 493, 535, 554, 573, 614, 626, 630, 636, 639, 678, 690, 698, 729, 754, 798, 835, 854, 861, 880, 883, 892, 934, 937, 942, 963, 976, 978, 1006, 1015, 1062, 1068, 1073, 1102, 1108, 1132, 1140, 1171, 1172, 1209, 1213, 1238, 1243, 1256, 1269, 1270, 1274, 1281, 1296, 1302, 1307, 1327, 1335, 1342, 1382, 1414, 1418, 1455, 1462, 1475, 1497, 1501, 1531, 1576, 1642, 1666, 3064, 3076, 3079, 3080, 3101, 3117, 3122, 3140, 3141, 3153, 3192, 3206, 3231, 3280
Zero-point energy: 710.9 kJ/mol
Entropy at 298.15 K (vibrations below 60 cm^-1 counted as 60): 596.4 J/(mol K)
Rotational constants (GHz): 0.323, 0.269, 0.216

## FC(F)(F)O[C@H]1CC[C@H]2[C@@H]3CCC[C@H]3N[C@@H]2C1, C12H18F3NO

35
FC(F)(F)O[C@H]1CC[C@H]2[C@@H]3CCC[C@H]3N[C@@H]2C1
F -3.5825 1.6752 2.7022
H 3.9320 -1.6136 1.1029
H 4.5269 -0.1723 -1.2499
F -3.2019 3.5775 1.7584
O -2.4636 1.8038 0.7802
H 0.6872 -1.4141 2.0661
H -1.6814 -0.1335 2.3557
H 1.7208 -2.0977 0.1751
H 2.1126 -1.6790 -2.2101
C -0.9283 0.5601 -1.4812
C -3.4498 2.3010 1.5225
H -1.7072 -1.4453 1.1697
C 2.4728 -0.7278 -1.8136
H -0.0549 1.0853 0.9225
N 0.9954 -0.6231 1.5173
H 4.2428 -1.8972 -1.2428
C 3.4135 -0.8623 0.5100
F -4.6463 2.2149 0.9204
C -0.1543 -0.0001 0.8177
H -2.5990 -0.7843 -1.3042
C 0.0134 -0.3157 -0.6792
H -0.2598 -1.3674 -0.8474
H 2.6128 -0.0495 -2.6530
H -0.8325 0.3818 -2.5528
H 3.6421 0.1181 0.9289
H -3.5767 0.0561 0.7242
H -3.0825 0.8894 -1.5432
C -2.5704 0.3842 0.4667
C -1.5383 -0.3721 1.3014
H 1.7958 0.8339 -0.5229
C -2.3613 0.2488 -1.0362
C 3.7928 -0.9360 -1.0002
H -0.7011 1.6138 -1.3029
C 1.5221 -0.2039 -0.7541
C 1.9090 -1.0491 0.4519

Vibrational wavenumbers, cm⁻¹: 24, 42, 59, 101, 126, 143, 173, 186, 227, 296, 305, 354, 380, 404, 451, 460, 478, 497, 519, 553, 591, 614, 632, 641, 665, 726, 763, 789, 828, 855, 867, 877, 894, 913, 947, 954, 959, 983, 998, 1027, 1032, 1075, 1095, 1102, 1110, 1117, 1159, 1166, 1171, 1176, 1189, 1202, 1203, 1229, 1235, 1263, 1268, 1270, 1282, 1298, 1314, 1324, 1329, 1333, 1340, 1358, 1373, 1382, 1387, 1394, 1403, 1415, 1428, 1444, 1462, 1479, 1492, 1493, 1501, 1505, 1522, 2940, 2970, 2994, 3012, 3030, 3035, 3040, 3045, 3057, 3068, 3087, 3090, 3095, 3096, 3098, 3108, 3122, 3536
Zero-point energy: 783.8 kJ/mol
Entropy at 298.15 K (vibrations below 60 cm^-1 counted as 60): 503.6 J/(mol K)
Rotational constants (GHz): 1.206, 0.216, 0.204

## FC(F)(F)O[C@H]1CC[C@H]2[C@@H]3CCC[C@@H]3N[C@@H]2C1, C12H18F3NO

35
FC(F)(F)O[C@H]1CC[C@H]2[C@@H]3CCC[C@@H]3N[C@@H]2C1
H 1.9173 1.1401 0.0338
C -0.9864 0.4896 -1.6003
H -1.5898 -1.5304 3.7921
C 1.5318 0.2259 -1.8890
H 1.0002 -1.8761 3.3315
H -1.2058 -0.5247 -1.9422
C 1.7131 0.1458 -0.3708
H -1.8246 1.1297 -1.8786
H 2.5730 -0.4836 -0.1365
H 2.3940 0.6890 -2.3675
H 1.4416 -0.7863 -2.2930
C -1.6624 -1.6329 2.7067
H 1.4656 -2.4116 1.7195
O 0.4370 2.3867 -1.9255
H -2.6242 0.4183 0.7538
C 0.6692 -1.9349 2.2927
C 0.3324 -0.5369 1.7597
H 0.1463 0.9358 -3.3789
C 0.6725 3.2243 -2.9314
H -0.6726 -3.5934 2.8253
F 1.7682 2.9023 -3.6366
N -1.7936 -0.1569 0.6982
H 0.9270 0.2412 2.2405
H -0.5310 1.4914 0.2318
C -0.6630 -2.6844 2.2261
C -0.7498 0.4658 -0.1054
C 0.4411 -0.4073 0.2405
F -0.3364 3.2722 -3.8149
C 0.2748 0.9842 -2.2985
C -1.1933 -0.3406 2.0362
H -2.6961 -1.8639 2.4542
H 0.2411 -1.3924 -0.2004
F 0.8431 4.4402 -2.4397
H -0.8907 -2.9582 1.1945
H -1.3699 0.5319 2.6723

Vibrational wavenumbers, cm⁻¹: 26, 50, 51, 84, 121, 161, 184, 237, 244, 297, 324, 358, 391, 432, 449, 455, 495, 508, 529, 574, 579, 594, 633, 661, 716, 736, 815, 820, 845, 861, 864, 884, 905, 912, 926, 952, 957, 964, 1005, 1026, 1037, 1064, 1070, 1078, 1108, 1123, 1127, 1133, 1166, 1173, 1177, 1186, 1202, 1223, 1240, 1249, 1266, 1280, 1294, 1306, 1313, 1328, 1332, 1335, 1342, 1348, 1359, 1372, 1378, 1386, 1391, 1415, 1421, 1430, 1450, 1480, 1482, 1490, 1494, 1500, 1508, 2944, 2993, 3009, 3035, 3037, 3038, 3040, 3043, 3051, 3065, 3084, 3086, 3092, 3095, 3102, 3103, 3110, 3527
Zero-point energy: 784.4 kJ/mol
Entropy at 298.15 K (vibrations below 60 cm^-1 counted as 60): 499.2 J/(mol K)
Rotational constants (GHz): 1.280, 0.220, 0.209

## FC(F)(F)O[C@H]1CC[C@@H]2[C@H]3CCC[C@H]3N[C@@H]2C1, C12H18F3NO

35
FC(F)(F)O[C@H]1CC[C@@H]2[C@H]3CCC[C@H]3N[C@@H]2C1
H 1.8753 1.9153 3.2212
H 0.2764 1.4844 3.8422
C 0.8408 1.7066 2.9377
F -2.9388 -3.1393 -2.9300
H -1.1864 1.4749 0.0551
H 0.4263 -0.8120 -3.1720
C -0.8016 -0.5397 0.5919
C -0.3263 0.5576 -1.6778
H 0.5443 -2.7986 -1.6887
H -1.3351 0.4698 -2.0851
C 0.4710 -0.6752 -2.0926
H 1.9885 3.0204 0.8278
C 0.8035 0.5382 1.9495
N -0.5006 -0.1435 1.9644
C 0.0044 -1.7543 0.1152
F -1.0129 -2.8021 -3.8409
C 0.9481 2.6936 0.7712
H -0.5082 -0.9281 2.6033
H -1.8663 -0.7545 0.4925
H 1.6337 -0.1540 2.1235
C -1.6404 -3.0763 -2.6867
F -1.2275 -4.2995 -2.3216
H -0.7990 2.7796 2.0459
C -0.4175 0.7303 -0.1654
H 1.7497 0.8214 -0.0176
H 0.1161 1.4501 -2.1252
H 1.5251 -0.5613 -1.8268
H 0.4957 3.8503 2.5858
C 0.2836 2.8816 2.1361
O -1.4274 -2.1588 -1.7467
H 0.4682 3.2572 -0.0303
C 0.8787 1.1786 0.5335
C -0.0332 -1.9241 -1.3901
H -0.3608 -2.6605 0.6014
H 1.0523 -1.6279 0.3994

Vibrational wavenumbers, cm⁻¹: 26, 52, 60, 85, 131, 144, 180, 226, 268, 294, 340, 357, 383, 399, 436, 452, 498, 544, 565, 568, 606, 633, 663, 670, 708, 721, 798, 816, 824, 865, 868, 880, 892, 919, 931, 943, 951, 974, 1000, 1010, 1033, 1051, 1064, 1072, 1079, 1096, 1115, 1146, 1157, 1171, 1181, 1184, 1201, 1219, 1242, 1258, 1264, 1281, 1289, 1297, 1319, 1326, 1336, 1339, 1348, 1354, 1359, 1371, 1375, 1388, 1393, 1402, 1410, 1426, 1448, 1479, 1483, 1492, 1494, 1499, 1508, 2999, 3032, 3035, 3036, 3038, 3041, 3045, 3053, 3064, 3067, 3081, 3085, 3085, 3090, 3103, 3106, 3111, 3529
Zero-point energy: 784.9 kJ/mol
Entropy at 298.15 K (vibrations below 60 cm^-1 counted as 60): 498.5 J/(mol K)
Rotational constants (GHz): 1.343, 0.225, 0.213